# Bonds broken and formed, computed (gas phase, 298.15 K, bond dissociation enthalpies in kJ/mol, ±2 kJ/mol)

CC(=O)NCC(C)C + hydrogen fluoride (F) → fluoromethane (CF) + CCCNC(C)=O: ΔH 66.8 kJ/mol
  broken: C-C in CC(=O)NCC(C)C 373.2, F-H in hydrogen fluoride (F) 570.3
  formed: C-F in fluoromethane (CF) 461.5, C-H in CCCNC(C)=O 415.2